**Bond strengths, computed (isolated molecules, 298.15 K, machine-learned potential, ±2 kJ/mol)**

C#Cc1ccnc2cc(C=NO)ccc12

bond,radicals formed,bond dissociation enthalpy (kJ/mol)
C-C,[C]#C + ON=Cc1ccc2[c]ccnc2c1,584
C-H,[C]#Cc1ccnc2cc(C=NO)ccc12 + [H] (hydrogen atom),552
C-H,C#Cc1ccnc2[c]c(C=NO)ccc12 + [H] (hydrogen atom),484
C-H,C#Cc1[c]cnc2cc(C=NO)ccc12 + [H] (hydrogen atom),480
C-H,C#Cc1ccnc2cc(C=NO)[c]cc12 + [H] (hydrogen atom),478
C-H,C#Cc1ccnc2cc(C=NO)c[c]c12 + [H] (hydrogen atom),475
C-C,C#Cc1ccnc2c[c]ccc12 + [CH]=NO,472
C-H,C#Cc1c[c]nc2cc(C=NO)ccc12 + [H] (hydrogen atom),446
C-H,C#Cc1ccnc2cc([C]=NO)ccc12 + [H] (hydrogen atom),443
O-H,C#Cc1ccnc2cc(C=N[O])ccc12 + [H] (hydrogen atom),351
N-O,C#Cc1ccnc2cc(C=[N])ccc12 + [OH] (hydroxyl radical),264

CC(=O)OCC(C)c1ccccc1

bond,radicals formed,bond dissociation enthalpy (kJ/mol)
C-H,CC(=O)OCC(C)c1cc[c]cc1 + [H] (hydrogen atom),472
C-H,CC(=O)OCC(C)c1c[c]ccc1 + [H] (hydrogen atom),471
C-H,CC(=O)OCC(C)c1[c]cccc1 + [H] (hydrogen atom),468
C-C,C[CH]COC(C)=O + [c]1ccccc1 (phenyl radical),426
C-H,[CH2]C(COC(C)=O)c1ccccc1 + [H] (hydrogen atom),424
C-O,C[C]=O (acetyl radical) + CC(C[O])c1ccccc1,417
C-H,[CH2]C(=O)OCC(C)c1ccccc1 + [H] (hydrogen atom),412
C-H,CC(=O)O[CH]C(C)c1ccccc1 + [H] (hydrogen atom),412
C-C,[CH3] (methyl radical) + CC(CO[C]=O)c1ccccc1,394
C-O,CC([O])=O + [CH2]C(C)c1ccccc1,375
C-H,C[C](COC(C)=O)c1ccccc1 + [H] (hydrogen atom),369
C-C,CC(=O)OC[CH]c1ccccc1 + [CH3] (methyl radical),327
C-C,[CH2]OC(C)=O + C[CH]c1ccccc1,321

CC(=O)NC=C=C[SiH3]

bond,radicals formed,bond dissociation enthalpy (kJ/mol)
C-H,[CH2]C(=O)NC=C=C[SiH3] + [H] (hydrogen atom),410
N-H,CC(=O)[N]C=C=C[SiH3] + [H] (hydrogen atom),390
C-H,CC(=O)N[C]=C=C[SiH3] + [H] (hydrogen atom),380
Si-H,CC(=O)NC=C=C[SiH2] + [H] (hydrogen atom),378
C-C,[CH3] (methyl radical) + O=[C]NC=C=C[SiH3],373
C-N,CC([NH])=O + [CH]=C=C[SiH3],358
C-N,C[C]=O (acetyl radical) + [NH]C=C=C[SiH3],341
C-H,CC(=O)NC=C=[C][SiH3] + [H] (hydrogen atom),327
C-Si,[CH]=C=CNC(C)=O + [SiH3],307